## Reaction energies, computed (gas phase, 298.15 K, ±3 kJ/mol)

reaction: type, reaction enthalpy (kJ/mol), Gibbs energy of reaction (kJ/mol)
Cc1ccc(CC(O)CO)cc1 + nitric acid (O[N+](=O)[O-]) -> Cc1ccc(CC(O)CO)c([N+](=O)[O-])c1 + water (O): nitration of the aromatic ring with nitric acid, -118, -109
Cc1ccc(CC(O)CO)cc1 + chlorine (ClCl) -> Cc1ccc(CC(O)(Cl)CO)cc1 + hydrogen chloride (Cl): chlorination of a saturated carbon, -149, -143
3-fluoromethylpyridine (FCc1cccnc1) + chlorine (ClCl) -> FCc1ccc(Cl)nc1 + hydrogen chloride (Cl): chlorination of the aromatic ring, -127, -125
3-fluoromethylpyridine (FCc1cccnc1) + chlorine (ClCl) -> FCc1cnccc1Cl + hydrogen chloride (Cl): chlorination of the aromatic ring, -124, -121
C#CCOc1cccc(C(C)=O)c1 + methanol (CO) -> C#CCOc1cccc(C(C)(O)OC)c1: addition of methanol to the carbonyl group, -27, 29
C#CCOc1cccc(C(C)=O)c1 + methylamine (CN) -> C#CCOc1cccc(C(C)=NC)c1 + water (O): imine formation with methylamine, 1, 7